Cube of single atoms of Ca and F, Ca9F10, computed

Start (Å):
F (-0.04, 0.06, 0.08); Ca (2.55, 0.11, -0.02); F (5.01, -0.01, 0.04); Ca (5.32, 2.23, 0.05); F (5.38, 4.67, 0.00); Ca (3.29, 5.32, -0.02); F (0.90, 5.29, -0.00); Ca (0.01, 3.62, 0.08); F (-0.07, -0.01, 3.81); Ca (3.59, 0.02, 5.28); F (5.19, 0.82, 5.29); Ca (5.39, 3.23, 5.28); F (4.74, 5.20, 5.26); Ca (2.21, 5.31, 5.31); F (-0.02, 4.88, 5.12); Ca (0.07, 2.51, 5.31); F (5.28, -0.02, 2.59); Ca (5.20, 5.23, 2.63); F (-0.04, 5.20, 2.61)

Relaxed: Ca9F10
Energy released: 17.0 eV, ±2%

Fish of single atoms of S, S15

Start (Å):
S 5.99 0.03 -0.05
S 4.19 1.02 -0.02
S 2.29 1.88 0.03
S 0.46 2.90 -0.03
S -1.33 1.79 0.09
S -2.92 0.43 -0.13
S -4.62 -1.05 -0.10
S -6.11 -2.13 -0.02
S -6.15 -0.16 -0.02
S -6.11 2.12 -0.02
S -4.43 1.03 0.02
S -1.33 -1.88 0.01
S 0.32 -2.91 0.10
S 2.30 -1.85 -0.01
S 4.19 -0.95 0.10

Relaxed: 5 S3
Energy released: 16.5 eV, ±2%

Relaxed positions (Å):
S 4.79 -0.32 -1.62
S 3.28 0.29 -2.92
S 1.87 1.07 0.10
S 0.36 1.74 1.08
S -0.67 0.47 2.09
S -4.02 1.36 3.68
S -3.60 -1.62 2.14
S -3.85 -3.23 0.85
S -4.82 -1.43 0.49
S -3.75 2.08 0.51
S -3.88 2.70 2.32
S -1.83 -0.60 -0.96
S -0.29 -0.88 -2.07
S -0.09 0.26 -3.60
S 3.25 -1.62 -2.13